**Bonds broken and formed, calculated (isolated molecules, 298.15 K, bond dissociation enthalpies in kJ/mol, machine-learned potential, ±1.9 kJ/mol)**

CCCOCS(C)(=O)=O + hydrogen chloride (Cl) -> chloroethane (CCCl) + COCS(C)(=O)=O
Broken: C-C in CCCOCS(C)(=O)=O 369.8, Cl-H in hydrogen chloride (Cl) 431.1
Formed: C-Cl in chloroethane (CCCl) 354.2, C-H in COCS(C)(=O)=O 410.5
ΔH = 800.9 - 764.7 = 36.2 kJ/mol

CCCOCSC + methane (C) -> COCSC + propane (CCC)
Broken: O-C in CCCOCSC 357.6, C-H in methane (C) 438.0
Formed: O-C in COCSC 346.6, C-H in propane (CCC) 424.1
ΔH = 795.6 - 770.7 = 24.9 kJ/mol

CCOCBr + hydrogen bromide (Br) -> BrCOCBr + methane (C)
Broken: C-C in CCOCBr 375.0, Br-H in hydrogen bromide (Br) 364.7
Formed: C-Br in BrCOCBr 291.0, C-H in methane (C) 438.0
ΔH = 739.7 - 729.0 = 10.7 kJ/mol

CCOCC(C)=O + bromine (BrBr) -> bromomethane (CBr) + CC(=O)COCBr
Broken: C-C in CCOCC(C)=O 368.4, Br-Br in bromine (BrBr) 192.5
Formed: C-Br in bromomethane (CBr) 293.5, C-Br in CC(=O)COCBr 289.6
ΔH = 560.9 - 583.1 = -22.2 kJ/mol

CCOCC(N)=O + hydrogen fluoride (F) -> CCOCF + formamide (NC=O)
Broken: C-C in CCOCC(N)=O 355.1, F-H in hydrogen fluoride (F) 570.3
Formed: C-F in CCOCF 484.9, C-H in formamide (NC=O) 392.6
ΔH = 925.4 - 877.5 = 47.9 kJ/mol

CCOCC1CC1 + hydrogen ([H][H]) -> hydroxymethylcyclopropane (OCC1CC1) + ethane (CC)
Broken: O-C in CCOCC1CC1 356.4, H-H in hydrogen ([H][H]) 435.4
Formed: O-H in hydroxymethylcyclopropane (OCC1CC1) 439.3, C-H in ethane (CC) 422.8
ΔH = 791.8 - 862.1 = -70.3 kJ/mol